**Heats of reaction (computed, gas phase, 298.15 K, ±0.03 eV)**

| reaction | reaction enthalpy (eV) | Gibbs energy of reaction (eV) |
| --- | --- | --- |
| CC(=O)CCC(O)O + methanol (CO) ⇌ COC(C)(O)CCC(O)O | -0.339 | 0.296 |
| CC(=O)NC(O)CC=O + chlorine (ClCl) ⇌ CC(=O)NC(O)(Cl)CC=O + hydrogen chloride (Cl) | -1.442 | -1.394 |
| CC(=O)NC(O)Cc1ccc(F)cc1 + chlorine (ClCl) ⇌ O=C(CCl)NC(O)Cc1ccc(F)cc1 + hydrogen chloride (Cl) | -1.147 | -1.089 |
| CC(=O)NCC(O)CCl + chlorine (ClCl) ⇌ CC(=O)NCC(O)C(Cl)Cl + hydrogen chloride (Cl) | -1.093 | -1.065 |
| CC(=O)NCC(O)[Si](C)(C)C ⇌ CC(=O)NC=C[Si](C)(C)C + water (O) | 0.091 | -0.418 |
| CC(=O)NCCO + chlorine (ClCl) ⇌ CC(=O)NCC(O)Cl + hydrogen chloride (Cl) | -1.548 | -1.506 |